Computed conformers (isolated molecules, atoms numbered as in the SMILES, hydrogens last, ±0.1 kcal/mol):

O[C@@H]1CO[C@H](C2CC2)C1

conformer,shape,relative energy (kcal/mol)
1,H10-O1-C2-C3 44°; O4-C5-C6-C7 150°,0.00
2,H10-O1-C2-C3 54°; O4-C5-C6-C7 35°,0.18
3,H10-O1-C2-C3 44°; O4-C5-C6-C7 -87°,0.34
4,H10-O1-C2-C3 62°; O4-C5-C6-C7 -40°,1.84
5,H10-O1-C2-C3 -76°; O4-C5-C6-C7 -39°,1.91

N#CC(C#N)S(=O)(=O)[C@@]1(N)N[C@@](N)(Br)O[C@@H]1F

conformer,shape,relative energy (kcal/mol)
1,C2-C3-S6-O7 -64°; C3-S6-C9-N10 29°; S6-C9-N10-H19 78°; N11-C12-N13-H22 -61°,0.00
2,C2-C3-S6-O7 -61°; C3-S6-C9-N10 34°; S6-C9-N10-H19 -158°; N11-C12-N13-H22 176°,1.31
3,C2-C3-S6-O7 -164°; C3-S6-C9-N10 -41°; S6-C9-N10-H19 -77°; N11-C12-N13-H22 -63°,2.07
4,C2-C3-S6-O7 168°; C3-S6-C9-N10 34°; S6-C9-N10-H19 -155°; N11-C12-N13-H22 56°,2.53
5,C2-C3-S6-O7 -37°; C3-S6-C9-N10 -35°; S6-C9-N10-H19 147°; N11-C12-N13-H22 -172°; hydrogen bond N11-H···O8 2.24 Å,2.67